Calculated positions (Å), a molecule relaxed and distorted. Atoms in the order of the SMILES, hydrogens last

CC(C)[C@H](Cc1ccc(N)cc1)C(=O)O

Relaxed:
| atom | x (Å) | y (Å) | z (Å) |
| --- | --- | --- | --- |
| C1 | 2.45 | -1.39 | -2.19 |
| C2 | 2.49 | -1.06 | -0.70 |
| C3 | 3.06 | -2.24 | 0.08 |
| C4 | 1.09 | -0.68 | -0.18 |
| C5 | 0.49 | 0.54 | -0.89 |
| C6 | -0.85 | 0.93 | -0.33 |
| C7 | -2.01 | 0.24 | -0.69 |
| C8 | -3.24 | 0.55 | -0.14 |
| C9 | -3.36 | 1.59 | 0.79 |
| N10 | -4.59 | 1.87 | 1.39 |
| C11 | -2.21 | 2.29 | 1.15 |
| C12 | -0.98 | 1.96 | 0.60 |
| C13 | 1.19 | -0.36 | 1.29 |
| O14 | 1.83 | 0.55 | 1.76 |
| O15 | 0.46 | -1.20 | 2.06 |
| H16 | 2.18 | -0.54 | -2.80 |
| H17 | 3.44 | -1.73 | -2.52 |
| H18 | 1.74 | -2.20 | -2.39 |
| H19 | 3.14 | -0.19 | -0.55 |
| H20 | 3.14 | -2.01 | 1.14 |
| H21 | 4.05 | -2.49 | -0.28 |
| H22 | 2.42 | -3.12 | -0.03 |
| H23 | 0.43 | -1.54 | -0.29 |
| H24 | 0.38 | 0.31 | -1.95 |
| H25 | 1.19 | 1.37 | -0.80 |
| H26 | -1.95 | -0.57 | -1.42 |
| H27 | -4.13 | 0.00 | -0.44 |
| H28 | -4.67 | 2.81 | 1.72 |
| H29 | -5.39 | 1.61 | 0.84 |
| H30 | -2.28 | 3.09 | 1.88 |
| H31 | -0.10 | 2.51 | 0.90 |
| H32 | 0.57 | -0.89 | 2.97 |

0.16 eV higher:
| atom | x (Å) | y (Å) | z (Å) |
| --- | --- | --- | --- |
| C1 | 2.45 | -1.39 | -2.19 |
| C2 | 2.49 | -1.06 | -0.70 |
| C3 | 3.06 | -2.24 | 0.08 |
| C4 | 1.09 | -0.68 | -0.18 |
| C5 | 0.49 | 0.54 | -0.89 |
| C6 | -0.85 | 0.93 | -0.33 |
| C7 | -2.01 | 0.24 | -0.69 |
| C8 | -3.24 | 0.55 | -0.14 |
| C9 | -3.36 | 1.59 | 0.79 |
| N10 | -4.59 | 1.87 | 1.39 |
| C11 | -2.21 | 2.29 | 1.15 |
| C12 | -0.98 | 1.96 | 0.60 |
| C13 | 1.19 | -0.36 | 1.29 |
| O14 | 1.83 | 0.55 | 1.76 |
| O15 | 0.46 | -1.20 | 2.06 |
| H16 | 2.18 | -0.54 | -2.80 |
| H17 | 3.44 | -1.73 | -2.52 |
| H18 | 1.74 | -2.20 | -2.39 |
| H19 | 3.14 | -0.19 | -0.55 |
| H20 | 3.14 | -2.01 | 1.14 |
| H21 | 4.15 | -2.52 | -0.32 |
| H22 | 2.42 | -3.12 | -0.03 |
| H23 | 0.43 | -1.54 | -0.29 |
| H24 | 0.38 | 0.31 | -1.95 |
| H25 | 1.19 | 1.37 | -0.80 |
| H26 | -1.95 | -0.57 | -1.42 |
| H27 | -4.13 | 0.00 | -0.44 |
| H28 | -4.67 | 2.81 | 1.72 |
| H29 | -5.39 | 1.61 | 0.84 |
| H30 | -2.28 | 3.09 | 1.88 |
| H31 | -0.10 | 2.51 | 0.90 |
| H32 | 0.57 | -0.89 | 2.97 |